**Calculated geometry (isolated molecules, Å, at the energy minimum)**

31
C13H16O2
C 0.606 -0.651 0.993
C 0.005 -0.072 2.122
H 1.214 -0.521 -1.076
H -0.464 0.899 2.048
H 2.247 -3.731 4.666
H 1.690 -2.360 0.301
C -0.554 3.301 -3.810
C 1.179 -3.780 4.884
C -2.251 2.015 -4.800
C 0.618 -1.967 3.479
H -0.235 4.342 -3.782
C 0.009 -0.715 3.343
H -1.529 1.510 -5.451
H -1.292 3.260 -1.732
C 1.227 -2.558 2.379
C -0.638 2.741 -2.426
H -0.451 -0.267 4.212
H 0.668 1.132 -2.734
C -0.039 1.100 -0.686
H 1.709 -3.520 2.455
C 1.215 -1.894 1.154
H -3.192 2.126 -5.330
H -0.661 1.628 0.027
C 0.029 1.650 -2.023
H 0.712 -4.531 4.244
H 0.177 2.732 -4.397
C 0.617 -0.017 -0.322
O -1.807 3.314 -4.474
H 1.033 -4.051 5.924
H -2.406 1.403 -3.909
O 0.565 -2.517 4.720
SMILES: COC/C=C/C=C/c1ccc(OC)cc1

31
C13H16O2
C -0.917 -1.319 -2.276
C 2.092 0.590 0.192
H 1.669 -2.072 -1.951
C 1.341 -1.294 -1.272
C -5.059 -0.833 -1.994
C -0.114 -1.136 -1.152
H -4.973 -1.845 -2.394
H -2.618 -0.467 1.065
O -4.244 -0.666 -0.850
H 1.560 1.657 3.786
O 3.377 2.260 2.994
H 3.023 1.297 4.728
C 2.297 -0.564 -0.664
H 4.109 0.863 0.729
H 1.083 0.970 0.301
H 1.829 2.708 1.695
H -6.077 -0.660 -1.664
H 3.330 -0.834 -0.853
C -2.300 -1.167 -2.226
H -4.800 -0.113 -2.771
C 2.892 2.439 1.674
H 3.453 3.285 1.278
H -0.453 -1.574 -3.220
H -0.167 -0.752 0.965
C 2.605 1.335 3.727
H 2.637 0.337 3.283
C -0.753 -0.838 0.061
C -2.908 -0.842 -1.017
C 3.091 1.228 0.819
C -2.126 -0.689 0.130
H -2.881 -1.305 -3.124
SMILES: COC/C=C/C=C\c1ccc(OC)cc1

15
C8H6S
H -1.224 3.305 1.322
C 0.678 -1.475 -1.447
H -0.726 1.078 2.587
C 0.214 -1.130 0.904
C -0.876 2.384 0.885
H 0.918 -2.970 0.081
C 0.316 -0.175 -1.748
H 0.355 0.191 -2.765
S -0.596 2.309 -0.818
C -0.100 0.654 -0.704
C -0.611 1.217 1.523
H 0.177 -1.498 1.920
H 1.005 -2.134 -2.239
C -0.158 0.194 0.626
C 0.628 -1.950 -0.127
SMILES: c1ccc2sccc2c1

25
C9H14O2
H 1.591 -2.251 -0.301
H -1.744 -0.895 2.729
C 0.051 0.005 -0.007
H -0.934 0.667 2.620
O 2.166 0.801 0.828
H 0.749 2.588 -1.151
H -2.657 -0.597 0.440
H 2.474 2.184 -1.248
H 1.253 1.246 -2.155
H -1.586 0.992 -1.078
H 1.164 -2.637 -1.994
C -0.086 -0.819 1.302
C -2.182 0.266 0.912
C -1.202 0.909 -0.064
H 0.843 -0.803 1.866
C 1.470 1.774 -1.226
H -2.966 0.950 1.233
O -0.793 -1.046 -2.001
H -0.319 -1.859 1.061
C 0.100 -0.970 -1.188
C 1.323 0.854 -0.039
H 2.173 -1.231 -1.601
C -1.270 -0.196 2.042
C 1.328 -1.842 -1.274
H -0.947 1.909 0.295
SMILES: CC(=O)C1(C(C)=O)CCCC1

17
C7H6F3N
C -0.919 -1.277 2.102
C -0.862 -0.547 -0.258
C -1.202 -0.370 3.217
H 0.158 -1.362 1.979
F 2.379 0.146 -2.582
H -2.629 -0.640 0.824
F 2.444 2.211 -1.966
H -1.306 -2.263 2.365
H 0.018 -1.084 -2.050
C -1.556 -0.788 0.822
F 2.461 0.644 -0.488
H 0.100 1.425 -2.588
N -1.442 0.354 4.086
C 1.937 1.012 -1.660
C -0.158 -0.295 -1.330
C 0.431 1.057 -1.617
H 0.145 1.778 -0.855
SMILES: N#CCC=C=CCC(F)(F)F